Calculated enthalpies of homolysis of CC(=O)CNC(=O)CF (gas phase, 298.15 K, ±0.5 kcal/mol)

bond,radicals formed,enthalpy of homolysis (kcal/mol)
N-H,CC(=O)C[N]C(=O)CF + hydrogen atom ([H]),113.5
C-F,[CH2]C(=O)NCC(C)=O + fluorine atom ([F]),108.0
C-N,CC(=O)C[NH] + O=[C]CF,100.8
C-H,[CH2]C(=O)CNC(=O)CF + hydrogen atom ([H]),96.4
C-N,[CH2]C(C)=O + [NH]C(=O)CF,95.4
C-H,CC(=O)CNC(=O)[CH]F + hydrogen atom ([H]),95.3
C-C,CC(=O)CN[C]=O + [CH2]F,89.4
C-C,methyl radical ([CH3]) + O=[C]CNC(=O)CF,87.1
C-H,CC(=O)[CH]NC(=O)CF + hydrogen atom ([H]),82.6
C-C,acetyl radical (C[C]=O) + [CH2]NC(=O)CF,78.0